**Bond strengths (computed, gas phase, 298.15 K, machine-learned potential, ±2 kJ/mol)**

**CC(=O)OC([SiH3])CC(C)C**

bond: radicals formed | bond dissociation enthalpy (kJ/mol)
- C-C: [CH3] + CC(C)CC([SiH3])O[C]=O | 393
- C-O: C[C]=O + CC(C)CC([O])[SiH3] | 383
- C-O: CC([O])=O + CC(C)C[CH][SiH3] | 346
- C-Si: CC(=O)O[CH]CC(C)C + [SiH3] | 332
- C-C: CC(=O)O[CH][SiH3] + [CH2]C(C)C | 343
- C-C: [CH2]C([SiH3])OC(C)=O + C[CH]C | 362
- C-C: C[CH]CC([SiH3])OC(C)=O + [CH3] | 368
- C-H: [CH2]C(=O)OC([SiH3])CC(C)C + [H] | 412
- C-H: CC(=O)O[C]([SiH3])CC(C)C + [H] | 378
- Si-H: CC(=O)OC([SiH2])CC(C)C + [H] | 386
- C-H: CC(=O)OC([SiH3])[CH]C(C)C + [H] | 412
- C-H: C[C](C)CC([SiH3])OC(C)=O + [H] | 405
- C-H: [CH2]C(C)CC([SiH3])OC(C)=O + [H] | 428

**COc1ccc2nc(C(C)C)[nH]c2c1**

- C-O: [CH3] + CC(C)c1nc2ccc([O])cc2[nH]1 | 253
- C-O: C[O] + CC(C)c1nc2cc[c]cc2[nH]1 | 423
- C-C: COc1ccc2n[c][nH]c2c1 + C[CH]C | 448
- C-C: C[CH]c1nc2ccc(OC)cc2[nH]1 + [CH3] | 316
- C-H: [CH2]Oc1ccc2nc(C(C)C)[nH]c2c1 + [H] | 406
- C-H: COc1[c]cc2nc(C(C)C)[nH]c2c1 + [H] | 473
- C-H: COc1c[c]c2nc(C(C)C)[nH]c2c1 + [H] | 478
- C-H: COc1ccc2nc([C](C)C)[nH]c2c1 + [H] | 353
- C-H: [CH2]C(C)c1nc2ccc(OC)cc2[nH]1 + [H] | 424
- N-H: COc1ccc2c(c1)[N]C(C(C)C)=N2 + [H] | 387
- C-H: COc1[c]c2[nH]c(C(C)C)nc2cc1 + [H] | 475

**C=CCC=COCc1ccc(Cl)cc1**

- C-C: [CH]=C + [CH2]C=COCc1ccc(Cl)cc1 | 355
- C-C: [CH2]C=C + [CH]=COCc1ccc(Cl)cc1 | 364
- C-O: [CH]=CCC=C + [O]Cc1ccc(Cl)cc1 | 420
- C-O: C=CCC=C[O] + [CH2]c1ccc(Cl)cc1 | 206
- C-C: [CH2]OC=CCC=C + Clc1cc[c]cc1 | 424
- C-Cl: C=CCC=COCc1cc[c]cc1 + [Cl] | 407
- C-H: [CH]=CCC=COCc1ccc(Cl)cc1 + [H] | 466
- C-H: C=[C]CC=COCc1ccc(Cl)cc1 + [H] | 449
- C-H: C=C[CH]C=COCc1ccc(Cl)cc1 + [H] | 322
- C-H: C=CC[C]=COCc1ccc(Cl)cc1 + [H] | 454
- C-H: C=CCC=[C]OCc1ccc(Cl)cc1 + [H] | 450
- C-H: C=CCC=CO[CH]c1ccc(Cl)cc1 + [H] | 356
- C-H: C=CCC=COCc1[c]cc(Cl)cc1 + [H] | 469
- C-H: C=CCC=COCc1c[c]c(Cl)cc1 + [H] | 479